Calculated conformers (isolated molecules, atoms numbered as in the SMILES, hydrogens last, machine-learned potential, ±0.1 kcal/mol)

C[Si](C)(C)c1nncc(/N=C(/F)c2cccnc2)c1N:

conformer: shape | ΔE (kcal/mol)
1: C1-Si2-C5-N6 -141°; C8-C9-N10-C11 -63°; N10-C11-C13-C14 -31°; C9-C19-N20-H35 155° | 0.00
2: C1-Si2-C5-N6 -127°; C8-C9-N10-C11 -62°; N10-C11-C13-C14 -32°; C9-C19-N20-H35 22° | 0.02
3: C1-Si2-C5-N6 -55°; C8-C9-N10-C11 -62°; N10-C11-C13-C14 145°; C9-C19-N20-H35 160° | 0.21
4: C1-Si2-C5-N6 -24°; C8-C9-N10-C11 -62°; N10-C11-C13-C14 147°; C9-C19-N20-H35 156° | 0.38
5: C1-Si2-C5-N6 140°; C8-C9-N10-C11 62°; N10-C11-C13-C14 -144°; C9-C19-N20-H35 -156° | 0.39

C[Si](C)(C)c1nncc(/N=C(\F)c2cccnc2)c1N:

1: C1-Si2-C5-N6 -55°; C8-C9-N10-C11 -42°; N10-C11-C13-C14 176°; C9-C19-N20-H35 19° | 0.00
2: C1-Si2-C5-N6 -115°; C8-C9-N10-C11 42°; N10-C11-C13-C14 -176°; C9-C19-N20-H35 -18° | 0.15
3: C1-Si2-C5-N6 -12°; C8-C9-N10-C11 -42°; N10-C11-C13-C14 -5°; C9-C19-N20-H35 18° | 0.24
4: C1-Si2-C5-N6 175°; C8-C9-N10-C11 -38°; N10-C11-C13-C14 -5°; C9-C19-N20-H35 -14° | 0.58
5: C1-Si2-C5-N6 -116°; C8-C9-N10-C11 -120°; N10-C11-C13-C14 1°; C9-C19-N20-H35 -25° | 2.54

C[Si](C)(C)c1nnccc1C#Cc1ncncc1/C=N/O:

1: C1-Si2-C5-N6 1°; C17-C18-C19-N20 2°; C19-N20-O21-H36 180° | 0.00
2: C1-Si2-C5-N6 -119°; C17-C18-C19-N20 3°; C19-N20-O21-H36 -180° | 0.04
3: C1-Si2-C5-N6 -120°; C17-C18-C19-N20 4°; C19-N20-O21-H36 -180° | 0.78

C[Si](C)(C)c1nnccc1C#Cc1ncncc1/C=N\O:

1: C1-Si2-C5-N6 -118°; C17-C18-C19-N20 9°; C19-N20-O21-H36 179° | 0.00
2: C1-Si2-C5-N6 0°; C17-C18-C19-N20 24°; C19-N20-O21-H36 177° | 0.78
3: C1-Si2-C5-N6 -7°; C17-C18-C19-N20 30°; C19-N20-O21-H36 177° | 1.00